## Conformers (calculated, gas phase, atoms numbered as in the SMILES, hydrogens last, from a machine-learned potential, ±0.1 kcal/mol)

### CC[C@H](Cc1cnccc1[Si](C)(C)CP(C)C)C1CCCC1

conformer: shape, energy above the lowest (kcal/mol)
1: C1-C2-C3-C4 -179°; C2-C3-C4-C5 51°; C3-C4-C5-C6 -99°; C9-C10-Si11-C12 -166°; C10-Si11-C14-P15 61°, 0.00
2: C1-C2-C3-C4 69°; C2-C3-C4-C5 56°; C3-C4-C5-C6 -87°; C9-C10-Si11-C12 120°; C10-Si11-C14-P15 73°, 0.38
3: C1-C2-C3-C4 -91°; C2-C3-C4-C5 55°; C3-C4-C5-C6 -101°; C9-C10-Si11-C12 -148°; C10-Si11-C14-P15 172°, 0.75
4: C1-C2-C3-C4 -90°; C2-C3-C4-C5 54°; C3-C4-C5-C6 -102°; C9-C10-Si11-C12 -30°; C10-Si11-C14-P15 53°, 0.93
5: C1-C2-C3-C4 78°; C2-C3-C4-C5 83°; C3-C4-C5-C6 59°; C9-C10-Si11-C12 5°; C10-Si11-C14-P15 -163°, 1.16

### CC[C@H](Cc1cncnn1)Cc1nnn[nH]1

1: C1-C2-C3-C4 -63°; C2-C3-C4-C5 177°; C3-C4-C5-C6 -87°; C2-C3-C11-C12 64°; C3-C11-C12-N13 -96°; hydrogen bond N16-H···N10 2.07 Å, 0.00
2: C1-C2-C3-C4 -170°; C2-C3-C4-C5 -64°; C3-C4-C5-C6 93°; C2-C3-C11-C12 -177°; C3-C11-C12-N13 92°; hydrogen bond N16-H···N10 2.10 Å, 0.24
3: C1-C2-C3-C4 54°; C2-C3-C4-C5 170°; C3-C4-C5-C6 -85°; C2-C3-C11-C12 71°; C3-C11-C12-N13 -105°; hydrogen bond N16-H···N10 2.04 Å, 1.54
4: C1-C2-C3-C4 -174°; C2-C3-C4-C5 169°; C3-C4-C5-C6 177°; C2-C3-C11-C12 -102°; C3-C11-C12-N13 115°; hydrogen bond N16-H···N10 2.20 Å, 2.38